## Calculated conformers (gas phase, atoms numbered as in the SMILES, hydrogens last, ±0.4 kJ/mol)

### C=Cc1cccc(C(F)(F)F)c1

conformer: shape, energy above the lowest (kJ/mol)
- 1: C1-C2-C3-C4 175°; C6-C7-C8-F9 -33°, 0.00
- 2: C1-C2-C3-C4 8°; C6-C7-C8-F9 -89°, 0.17

19
C=Cc1cccc(C(F)(F)F)c1 conformer 1, 0.00 kJ/mol
C -0.9031 -2.8272 1.1619
C -1.5028 -1.6488 0.9722
C -0.8963 -0.4482 0.3820
C -1.6956 0.6725 0.1484
C -1.1679 1.8290 -0.4145
C 0.1760 1.8879 -0.7524
C 0.9806 0.7750 -0.5194
C 2.4465 0.8463 -0.8311
F 2.6961 1.6373 -1.8802
F 2.9612 -0.3566 -1.1073
F 3.1472 1.3397 0.2010
C 0.4580 -0.3791 0.0424
H -1.4399 -3.6504 1.6084
H 0.1243 -3.0076 0.8796
H -2.5393 -1.5402 1.2700
H -2.7452 0.6327 0.4087
H -1.8055 2.6830 -0.5907
H 0.5973 2.7787 -1.1937
H 1.1083 -1.2239 0.2146

19
C=Cc1cccc(C(F)(F)F)c1 conformer 2, 0.17 kJ/mol
C 1.2450 2.6468 1.7957
C 0.8968 1.3610 1.6994
C 0.3970 0.6839 0.4954
C 0.3803 1.2889 -0.7662
C -0.1030 0.6095 -1.8738
C -0.5802 -0.6918 -1.7508
C -0.5590 -1.3021 -0.5039
C -1.1076 -2.6886 -0.3434
F -2.4198 -2.6714 -0.0645
F -0.5102 -3.3518 0.6527
F -0.9585 -3.4181 -1.4542
C -0.0754 -0.6239 0.6088
H 1.6027 3.0502 2.7308
H 1.1805 3.3287 0.9596
H 0.9707 0.7352 2.5813
H 0.7581 2.2943 -0.8857
H -0.1035 1.0903 -2.8412
H -0.9523 -1.2262 -2.6121
H -0.0614 -1.1152 1.5720

### C=Cc1cccc(CF)c1

- 1: C1-C2-C3-C4 179°; C6-C7-C8-F9 -178°, 0.00
- 2: C1-C2-C3-C4 -4°; C6-C7-C8-F9 -6°, 0.54
- 3: C1-C2-C3-C4 -6°; C6-C7-C8-F9 -177°, 0.59
- 4: C1-C2-C3-C4 -171°; C6-C7-C8-F9 5°, 0.86

19
C=Cc1cccc(CF)c1 conformer 1, 0.00 kJ/mol
C 0.2933 -1.6891 -2.6736
C 0.4873 -1.9316 -1.3740
C 0.2839 -0.9862 -0.2686
C 0.5148 -1.4168 1.0374
C 0.3321 -0.5546 2.1142
C -0.0841 0.7488 1.8953
C -0.3173 1.1958 0.5925
C -0.7606 2.6156 0.3857
F -0.9856 2.8835 -0.9519
C -0.1338 0.3350 -0.4762
H 0.4737 -2.4596 -3.4079
H -0.0467 -0.7308 -3.0398
H 0.8278 -2.9173 -1.0769
H 0.8377 -2.4351 1.2095
H 0.5136 -0.9020 3.1212
H -0.2287 1.4203 2.7323
H 0.0012 3.3130 0.7354
H -1.6900 2.8117 0.9208
H -0.3185 0.6994 -1.4753

19
C=Cc1cccc(CF)c1 conformer 2, 0.54 kJ/mol
C -1.4209 -0.9128 -2.9894
C -1.3886 -0.9324 -1.6537
C -0.3907 -0.2825 -0.7943
C 0.7260 0.3940 -1.3016
C 1.6347 0.9882 -0.4430
C 1.4557 0.9267 0.9388
C 0.3569 0.2567 1.4565
C 0.1128 0.1687 2.9353
F 1.1677 0.7057 3.6499
C -0.5536 -0.3435 0.5885
H -0.6815 -0.3890 -3.5786
H -2.2025 -1.4275 -3.5278
H -2.1678 -1.4711 -1.1261
H 0.8877 0.4476 -2.3686
H 2.4951 1.5030 -0.8467
H 2.1659 1.3885 1.6075
H -0.7848 0.7218 3.2140
H -0.0022 -0.8696 3.2471
H -1.4100 -0.8726 0.9921

19
C=Cc1cccc(CF)c1 conformer 3, 0.59 kJ/mol
C 2.5241 -2.2085 0.6886
C 1.2271 -1.9033 0.5901
C 0.6620 -0.5965 0.2279
C 1.4468 0.5454 0.0499
C 0.8595 1.7544 -0.2948
C -0.5172 1.8441 -0.4652
C -1.3133 0.7154 -0.2895
C -2.7976 0.8331 -0.4849
F -3.4364 -0.3634 -0.2158
C -0.7219 -0.4924 0.0567
H 2.8347 -3.2048 0.9649
H 3.3051 -1.4866 0.4955
H 0.4969 -2.6801 0.7874
H 2.5173 0.4945 0.1878
H 1.4755 2.6327 -0.4266
H -0.9696 2.7911 -0.7314
H -3.2171 1.5868 0.1816
H -3.0321 1.1042 -1.5146
H -1.3438 -1.3659 0.1925

19
C=Cc1cccc(CF)c1 conformer 4, 0.86 kJ/mol
C 0.7801 -2.5705 1.7232
C -0.3623 -2.0130 1.3118
C -0.5006 -0.7750 0.5331
C -1.7744 -0.2302 0.3489
C -1.9473 0.9435 -0.3713
C -0.8523 1.5932 -0.9294
C 0.4218 1.0586 -0.7610
C 1.6310 1.7131 -1.3661
F 1.3028 2.9160 -1.9641
C 0.5904 -0.1151 -0.0358
H 0.7702 -3.4867 2.2939
H 1.7465 -2.1335 1.5144
H -1.2970 -2.4958 1.5739
H -2.6309 -0.7322 0.7792
H -2.9387 1.3538 -0.5004
H -0.9796 2.5050 -1.4927
H 2.3822 1.9192 -0.6036
H 2.0727 1.0772 -2.1338
H 1.5854 -0.5276 0.0797

### C=Cc1cccc(Cc2ccccc2)c1

- 1: C1-C2-C3-C4 -7°; C6-C7-C8-C9 -122°; C7-C8-C9-C10 -115°, 0.00
- 2: C1-C2-C3-C4 -1°; C6-C7-C8-C9 -115°; C7-C8-C9-C10 -120°, 0.07
- 3: C1-C2-C3-C4 173°; C6-C7-C8-C9 -66°; C7-C8-C9-C10 -64°, 0.13
- 4: C1-C2-C3-C4 -168°; C6-C7-C8-C9 110°; C7-C8-C9-C10 -67°, 0.60
- 5: C1-C2-C3-C4 10°; C6-C7-C8-C9 -67°; C7-C8-C9-C10 112°, 0.69

### C=Cc1cccc(O)c1

- 1: C1-C2-C3-C4 174°; C6-C7-O8-H16 180°, 0.00
- 2: C1-C2-C3-C4 -176°; C6-C7-O8-H16 1°, 0.16
- 3: C1-C2-C3-C4 -5°; C6-C7-O8-H16 -1°, 0.36

17
C=Cc1cccc(O)c1 conformer 1, 0.00 kJ/mol
C -0.2760 1.1677 -2.6662
C 0.5436 0.3937 -1.9488
C 0.3591 -0.0257 -0.5536
C 1.2602 -0.9339 0.0013
C 1.1119 -1.3604 1.3176
C 0.0720 -0.8862 2.1004
C -0.8256 0.0278 1.5517
O -1.8273 0.4743 2.3632
C -0.6887 0.4541 0.2401
H -1.1955 1.5697 -2.2644
H -0.0407 1.4166 -3.6899
H 1.4425 0.0153 -2.4222
H 2.0762 -1.3072 -0.6023
H 1.8138 -2.0679 1.7357
H -0.0587 -1.2025 3.1247
H -2.3710 1.0954 1.8746
H -1.3958 1.1694 -0.1617

17
C=Cc1cccc(O)c1 conformer 2, 0.16 kJ/mol
C 0.1010 2.7821 1.1410
C 0.7874 1.9474 0.3554
C 0.4114 0.5723 0.0002
C 1.2939 -0.1863 -0.7740
C 0.9760 -1.4906 -1.1295
C -0.2244 -2.0577 -0.7225
C -1.1069 -1.3020 0.0460
O -2.3054 -1.7968 0.4726
C -0.7960 0.0002 0.4055
H -0.8327 2.5016 1.6074
H 0.4677 3.7781 1.3375
H 1.7212 2.2915 -0.0746
H 2.2292 0.2511 -1.0952
H 1.6632 -2.0707 -1.7287
H -0.4772 -3.0732 -1.0007
H -2.3965 -2.7003 0.1637
H -1.5119 0.5533 0.9959

17
C=Cc1cccc(O)c1 conformer 3, 0.36 kJ/mol
C 2.6149 1.6493 0.0022
C 1.3625 1.5333 -0.4488
C 0.4230 0.4455 -0.1438
C 0.7877 -0.6859 0.5971
C -0.1473 -1.6721 0.8631
C -1.4568 -1.5602 0.4000
C -1.8184 -0.4427 -0.3401
O -3.0787 -0.2619 -0.8303
C -0.8856 0.5523 -0.6111
H 3.0626 0.9182 0.6602
H 3.2238 2.4950 -0.2791
H 0.9716 2.3098 -1.0963
H 1.7989 -0.7971 0.9599
H 0.1384 -2.5434 1.4353
H -2.1837 -2.3339 0.6118
H -3.6178 -1.0185 -0.5906
H -1.1951 1.4123 -1.1894

### C=Cc1cccc(P(C)C)c1

- 1: C1-C2-C3-C4 -5°; C6-C7-P8-C9 -132°, 0.00
- 2: C1-C2-C3-C4 -172°; C6-C7-P8-C9 -49°, 0.04
- 3: C1-C2-C3-C4 4°; C6-C7-P8-C9 -51°, 0.23
- 4: C1-C2-C3-C4 -168°; C6-C7-P8-C9 -126°, 0.44
- 5: C1-C2-C3-C4 -9°; C6-C7-P8-C9 8°, 0.55

### C=Cc1cccc(S(C)(=O)=O)c1

- 1: C1-C2-C3-C4 175°; C6-C7-S8-C9 89°, 0.00
- 2: C1-C2-C3-C4 11°; C6-C7-S8-C9 -90°, 0.44